**Effects of one substituent, computed (isolated molecules, 298.15 K, from a machine-learned potential, ±2 kJ/mol)**

Bond dissociation enthalpy

substituent,molecule,product,bond dissociation enthalpy (kJ/mol)
trifluoromethoxy,CN(C)C(F)COC(F)(F)F,CN(C)[C](F)COC(F)(F)F + [H],401.0
H,CC(F)N(C)C,C[C](F)N(C)C + [H],406.7
2-thienyl,CN(C)C(F)Cc1cccs1,CN(C)[C](F)Cc1cccs1 + [H],407.0
carboxy,CN(C)C(F)CC(=O)O,CN(C)[C](F)CC(=O)O + [H],409.0
propynyl,CC#CCC(F)N(C)C,CC#CC[C](F)N(C)C + [H],409.3
carboxymethyl,CN(C)C(F)CCC(=O)O,CN(C)[C](F)CCC(=O)O + [H],410.8

substituent,molecule,product,bond dissociation enthalpy (kJ/mol)
silyl,O=CCC([SiH3])CC1CC1,O=CCC([SiH3])[CH]C1CC1 + [H],395.3
benzyl,O=CCC(Cc1ccccc1)CC1CC1,O=CCC([CH]C1CC1)Cc1ccccc1 + [H],402.9
difluoromethyl,O=CCC(CC1CC1)C(F)F,O=CCC([CH]C1CC1)C(F)F + [H],404.7
H,O=CCCCC1CC1,O=CCC[CH]C1CC1 + [H],406.8
cyclopropyl,O=CCC(CC1CC1)C1CC1,O=CCC([CH]C1CC1)C1CC1 + [H],409.8
2-thienyl,O=CCC(CC1CC1)c1cccs1,O=CCC([CH]C1CC1)c1cccs1 + [H],410.0
vinyl,C=CC(CC=O)CC1CC1,C=CC([CH]C1CC1)CC=O + [H],410.6
methyl,CC(CC=O)CC1CC1,CC([CH]C1CC1)CC=O + [H],410.6
amino,NC(CC=O)CC1CC1,NC([CH]C1CC1)CC=O + [H],411.8

Proton affinity

substituent,molecule,product,proton affinity (kJ/mol)
cyano,N#Cc1cccc(N)n1,N#Cc1cccc(N)[nH+]1,895.3
chloro,Nc1cccc(Cl)n1,Nc1cccc(Cl)[nH+]1,920.0
carboxy,Nc1cccc(C(=O)O)n1,Nc1cccc(C(=O)O)[nH+]1,937.9
carbamoyl,NC(=O)c1cccc(N)n1,NC(=O)c1cccc(N)[nH+]1,946.0
H,Nc1ccccn1,Nc1cccc[nH+]1,948.3
methoxy,COc1cccc(N)n1,COc1cccc(N)[nH+]1,949.3
acetoxy,CC(=O)Oc1cccc(N)n1,CC(=O)Oc1cccc(N)[nH+]1,953.7
acetyl,CC(=O)c1cccc(N)n1,CC(=O)c1cccc(N)[nH+]1,954.8
tert-butyl,CC(C)(C)c1cccc(N)n1,CC(C)(C)c1cccc(N)[nH+]1,970.5
acetamido,CC(=O)Nc1cccc(N)n1,CC(=O)Nc1cccc(N)[nH+]1,974.3
dimethylamino,CN(C)c1cccc(N)n1,CN(C)c1cccc(N)[nH+]1,975.6
benzyl,Nc1cccc(Cc2ccccc2)n1,Nc1cccc(Cc2ccccc2)[nH+]1,981.7